Bond dissociation enthalpies of CC#CC(O)C=CS(C)=O (calculated, isolated molecules, 298.15 K, ±2 kJ/mol)

| bond | radicals formed | bond dissociation enthalpy (kJ/mol) |
| --- | --- | --- |
| C-C | [CH3] (methyl radical) + [C]#CC(O)C=CS(C)=O | 528.9 |
| C-C | [C]#CC + CS(=O)C=C[CH]O | 428.3 |
| C-O | CC#C[CH]C=CS(C)=O + [OH] (hydroxyl radical) | 296.1 |
| C-C | CC#C[CH]O + [CH]=CS(C)=O | 357.2 |
| C-S | [CH]=CC(O)C#CC + C[S]=O | 274.3 |
| C-S | CC#CC(O)C=C[S]=O + [CH3] (methyl radical) | 214.4 |
| C-H | [CH2]C#CC(O)C=CS(C)=O + [H] (hydrogen atom) | 383.7 |
| C-H | CC#C[C](O)C=CS(C)=O + [H] (hydrogen atom) | 280.6 |
| O-H | CC#CC([O])C=CS(C)=O + [H] (hydrogen atom) | 451.4 |
| C-H | CC#CC(O)[C]=CS(C)=O + [H] (hydrogen atom) | 442.8 |
| C-H | CC#CC(O)C=[C]S(C)=O + [H] (hydrogen atom) | 463.4 |
| C-H | [CH2]S(=O)C=CC(O)C#CC + [H] (hydrogen atom) | 428.0 |